**Conformers of O/N=C/[C@H]1C[C@@H]2CCCC[C@H]2CN1, calculated (isolated molecules, atoms numbered as in the SMILES, hydrogens last, machine-learned potential, ±0.4 kJ/mol)**

conformer	shape	relative energy (kJ/mol)
1	H14-O1-N2-C3 180°; N2-C3-C4-C5 118°	0.00
2	H14-O1-N2-C3 -180°; N2-C3-C4-C5 1°	1.16
3	H14-O1-N2-C3 -178°; N2-C3-C4-C5 -133°	2.51
4	H14-O1-N2-C3 -179°; N2-C3-C4-C5 108°	4.78
5	H14-O1-N2-C3 -179°; N2-C3-C4-C5 -140°	5.08